Calculated conformers (gas phase, atoms numbered as in the SMILES, hydrogens last, from a machine-learned potential, ±0.1 kcal/mol):

Nc1ccc([C@@H](O)C(=O)CC(F)F)cc1:

conformer	shape	energy above the lowest (kcal/mol)
1	H16-N1-C2-C3 156°; C4-C5-C6-O7 -49°; C5-C6-O7-H21 127°; C5-C6-C8-O9 -124°; C6-C8-C10-C11 150°; hydrogen bond O7-H···O9 1.99 Å	0.00
2	H16-N1-C2-C3 158°; C4-C5-C6-O7 128°; C5-C6-O7-H21 118°; C5-C6-C8-O9 -116°; C6-C8-C10-C11 -155°; hydrogen bond O7-H···O9 1.99 Å	0.56
3	H16-N1-C2-C3 -26°; C4-C5-C6-O7 128°; C5-C6-O7-H21 121°; C5-C6-C8-O9 -119°; C6-C8-C10-C11 -159°; hydrogen bond O7-H···O9 1.99 Å	0.58
4	H16-N1-C2-C3 158°; C4-C5-C6-O7 -65°; C5-C6-O7-H21 127°; C5-C6-C8-O9 -123°; C6-C8-C10-C11 42°; hydrogen bond O7-H···O9 1.98 Å	1.51
5	H16-N1-C2-C3 27°; C4-C5-C6-O7 -49°; C5-C6-O7-H21 124°; C5-C6-C8-O9 -120°; C6-C8-C10-C11 72°; hydrogen bond O7-H···O9 1.97 Å	1.55

O=C(C[C@@H]1CO1)C[C@@H](O)c1ccc(Cl)cc1:

conformer	shape	energy above the lowest (kcal/mol)
1	O1-C2-C3-C4 90°; C2-C3-C4-C5 142°; O1-C2-C7-C8 -10°; C2-C7-C8-O9 61°; C7-C8-O9-H25 -62°; hydrogen bond O9-H···O1 2.07 Å	0.00
2	O1-C2-C3-C4 93°; C2-C3-C4-C5 143°; O1-C2-C7-C8 -8°; C2-C7-C8-O9 62°; C7-C8-O9-H25 -62°; hydrogen bond O9-H···O1 2.08 Å	0.05
3	O1-C2-C3-C4 -95°; C2-C3-C4-C5 24°; O1-C2-C7-C8 19°; C2-C7-C8-O9 -62°; C7-C8-O9-H25 56°; hydrogen bond O9-H···O1 2.02 Å	0.48
4	O1-C2-C3-C4 116°; C2-C3-C4-C5 153°; O1-C2-C7-C8 -47°; C2-C7-C8-O9 177°; C7-C8-O9-H25 178°	1.37

O=C(CNO)Nc1nnc[nH]1:

conformer	shape	energy above the lowest (kcal/mol)
1	O1-C2-C3-N4 160°; C2-C3-N4-O5 -83°; C3-N4-O5-H15 129°; O1-C2-N6-C7 -2°; C2-N6-C7-N8 -178°; hydrogen bond N11-H···O1 2.08 Å	0.00
2	O1-C2-C3-N4 151°; C2-C3-N4-O5 63°; C3-N4-O5-H15 123°; O1-C2-N6-C7 0°; C2-N6-C7-N8 179°; hydrogen bond N6-H···O5 1.95 Å; hydrogen bond N11-H···O1 2.06 Å	1.32
3	O1-C2-C3-N4 40°; C2-C3-N4-O5 61°; C3-N4-O5-H15 127°; O1-C2-N6-C7 0°; C2-N6-C7-N8 179°; hydrogen bond N11-H···O1 2.08 Å	1.88
4	O1-C2-C3-N4 -159°; C2-C3-N4-O5 -170°; C3-N4-O5-H15 127°; O1-C2-N6-C7 1°; C2-N6-C7-N8 179°; hydrogen bond N11-H···O1 2.07 Å	1.92
5	O1-C2-C3-N4 134°; C2-C3-N4-O5 81°; C3-N4-O5-H15 -146°; O1-C2-N6-C7 -3°; C2-N6-C7-N8 -177°; hydrogen bond N6-H···O5 2.07 Å; hydrogen bond N11-H···O1 2.08 Å	2.21